## Computed proton affinities of NCC1CC(C2CC2)CCC1=O (isolated molecules, 298.15 K, machine-learned potential, ±0.02 eV)

ion formed: atom, proton affinity (eV)
- [NH3+]CC1CC(C2CC2)CCC1=O: N, 9.915